Enthalpies of isomers of C5H11FN2O2S, computed (isolated molecules, 298.15 K, ±0.009 eV)

isomer,relative enthalpy (eV)
NS(=O)(=O)[C@H]1NCCC[C@H]1F,0.000
NS(=O)(=O)[C@H]1NCCC[C@@H]1F,0.061